**Conformers (calculated, isolated molecules, atoms numbered as in the SMILES, hydrogens last, ±0.1 kcal/mol)**

CC#CC[C@H](O)[C@@H](O)[S@@](C)=O

| conformer | shape | energy above the lowest (kcal/mol) |
| --- | --- | --- |
| 1 | C3-C4-C5-O6 -177°; C4-C5-O6-H18 178°; C4-C5-C7-O8 73°; C5-C7-O8-H20 32°; C5-C7-S9-C10 -165°; hydrogen bond O6-H···O11 1.91 Å; hydrogen bond O8-H···O6 2.08 Å | 0.00 |
| 2 | C3-C4-C5-O6 -66°; C4-C5-O6-H18 177°; C4-C5-C7-O8 73°; C5-C7-O8-H20 32°; C5-C7-S9-C10 -164°; hydrogen bond O6-H···O11 1.93 Å; hydrogen bond O8-H···O6 2.06 Å | 2.32 |
| 3 | C3-C4-C5-O6 -59°; C4-C5-O6-H18 47°; C4-C5-C7-O8 -64°; C5-C7-O8-H20 98°; C5-C7-S9-C10 156°; hydrogen bond O8-H···O11 1.86 Å | 2.57 |
| 4 | C3-C4-C5-O6 74°; C4-C5-O6-H18 -169°; C4-C5-C7-O8 176°; C5-C7-O8-H20 89°; C5-C7-S9-C10 163°; hydrogen bond O6-H···O8 2.26 Å; hydrogen bond O8-H···O11 1.93 Å | 2.62 |
| 5 | C3-C4-C5-O6 62°; C4-C5-O6-H18 174°; C4-C5-C7-O8 80°; C5-C7-O8-H20 21°; C5-C7-S9-C10 -163°; hydrogen bond O6-H···O11 1.93 Å; hydrogen bond O8-H···O6 2.05 Å | 3.12 |

CC#CC[C@H](O)[C@H](O)c1ccc(C#N)cc1

| conformer | shape | energy above the lowest (kcal/mol) |
| --- | --- | --- |
| 1 | C3-C4-C5-O6 -54°; C4-C5-O6-H23 44°; C4-C5-C7-O8 64°; C5-C7-O8-H25 46°; C5-C7-C9-C10 -70°; hydrogen bond O8-H···O6 2.18 Å | 0.00 |
| 2 | C3-C4-C5-O6 -178°; C4-C5-O6-H23 -178°; C4-C5-C7-O8 177°; C5-C7-O8-H25 -178°; C5-C7-C9-C10 -97° | 1.34 |
| 3 | C3-C4-C5-O6 45°; C4-C5-O6-H23 -41°; C4-C5-C7-O8 178°; C5-C7-O8-H25 -35°; C5-C7-C9-C10 -94°; hydrogen bond O8-H···O6 2.13 Å | 1.51 |
| 4 | C3-C4-C5-O6 67°; C4-C5-O6-H23 -88°; C4-C5-C7-O8 74°; C5-C7-O8-H25 -54°; C5-C7-C9-C10 -70°; hydrogen bond O6-H···O8 2.22 Å | 1.73 |
| 5 | C3-C4-C5-O6 -59°; C4-C5-O6-H23 53°; C4-C5-C7-O8 177°; C5-C7-O8-H25 -38°; C5-C7-C9-C10 -103°; hydrogen bond O8-H···O6 2.13 Å | 2.34 |

CC#CC[C@H](O)[C@@H](O)c1ccc(C#N)cc1

| conformer | shape | energy above the lowest (kcal/mol) |
| --- | --- | --- |
| 1 | C3-C4-C5-O6 59°; C4-C5-O6-H23 -45°; C4-C5-C7-O8 176°; C5-C7-O8-H25 -40°; C5-C7-C9-C10 -84°; hydrogen bond O8-H···O6 2.14 Å | 0.00 |
| 2 | C3-C4-C5-O6 -56°; C4-C5-O6-H23 52°; C4-C5-C7-O8 177°; C5-C7-O8-H25 -45°; C5-C7-C9-C10 -80°; hydrogen bond O8-H···O6 2.14 Å | 0.68 |
| 3 | C3-C4-C5-O6 -56°; C4-C5-O6-H23 53°; C4-C5-C7-O8 177°; C5-C7-O8-H25 -44°; C5-C7-C9-C10 -81°; hydrogen bond O8-H···O6 2.14 Å | 0.68 |
| 4 | C3-C4-C5-O6 68°; C4-C5-O6-H23 -170°; C4-C5-C7-O8 177°; C5-C7-O8-H25 -170°; C5-C7-C9-C10 -81°; hydrogen bond O6-H···O8 2.18 Å | 1.58 |
| 5 | C3-C4-C5-O6 -175°; C4-C5-O6-H23 168°; C4-C5-C7-O8 65°; C5-C7-O8-H25 36°; C5-C7-C9-C10 71°; hydrogen bond O8-H···O6 2.17 Å | 1.90 |

CC#CC[C@H](O)[C@H](O)c1ccc(C)cc1

| conformer | shape | energy above the lowest (kcal/mol) |
| --- | --- | --- |
| 1 | C3-C4-C5-O6 -53°; C4-C5-O6-H22 44°; C4-C5-C7-O8 64°; C5-C7-O8-H24 47°; C5-C7-C9-C10 106°; hydrogen bond O8-H···O6 2.18 Å | 0.00 |
| 2 | C3-C4-C5-O6 -177°; C4-C5-O6-H22 -174°; C4-C5-C7-O8 176°; C5-C7-O8-H24 -170°; C5-C7-C9-C10 -100°; hydrogen bond O6-H···O8 2.22 Å | 1.16 |
| 3 | C3-C4-C5-O6 -176°; C4-C5-O6-H22 -173°; C4-C5-C7-O8 176°; C5-C7-O8-H24 -169°; C5-C7-C9-C10 79°; hydrogen bond O6-H···O8 2.21 Å | 1.17 |
| 4 | C3-C4-C5-O6 45°; C4-C5-O6-H22 -45°; C4-C5-C7-O8 180°; C5-C7-O8-H24 -37°; C5-C7-C9-C10 81°; hydrogen bond O8-H···O6 2.15 Å | 1.89 |
| 5 | C3-C4-C5-O6 -58°; C4-C5-O6-H22 50°; C4-C5-C7-O8 -55°; C5-C7-O8-H24 -167°; C5-C7-C9-C10 75° | 2.41 |

CC#CC[C@H](O)[C@H](O)c1cccs1

| conformer | shape | energy above the lowest (kcal/mol) |
| --- | --- | --- |
| 1 | C3-C4-C5-O6 -53°; C4-C5-O6-H20 43°; C4-C5-C7-O8 65°; C5-C7-O8-H22 45°; C5-C7-C9-C10 -73°; hydrogen bond O8-H···O6 2.18 Å | 0.00 |
| 2 | C3-C4-C5-O6 -180°; C4-C5-O6-H20 -174°; C4-C5-C7-O8 176°; C5-C7-O8-H22 -166°; C5-C7-C9-C10 -119° | 0.25 |
| 3 | C3-C4-C5-O6 67°; C4-C5-O6-H20 -88°; C4-C5-C7-O8 74°; C5-C7-O8-H22 -59°; C5-C7-C9-C10 120°; hydrogen bond O6-H···O8 2.20 Å | 1.02 |
| 4 | C3-C4-C5-O6 -179°; C4-C5-O6-H20 -174°; C4-C5-C7-O8 175°; C5-C7-O8-H22 -164°; C5-C7-C9-C10 66°; hydrogen bond O6-H···O8 2.21 Å | 1.05 |
| 5 | C3-C4-C5-O6 45°; C4-C5-O6-H20 -43°; C4-C5-C7-O8 179°; C5-C7-O8-H22 -39°; C5-C7-C9-C10 -100°; hydrogen bond O8-H···O6 2.16 Å | 1.11 |

CC#CC[C@H](O)[C@@H](O)c1cccs1

| conformer | shape | energy above the lowest (kcal/mol) |
| --- | --- | --- |
| 1 | C3-C4-C5-O6 -56°; C4-C5-O6-H20 52°; C4-C5-C7-O8 177°; C5-C7-O8-H22 -43°; C5-C7-C9-C10 105°; hydrogen bond O8-H···O6 2.15 Å | 0.00 |
| 2 | C3-C4-C5-O6 69°; C4-C5-O6-H20 -170°; C4-C5-C7-O8 179°; C5-C7-O8-H22 -178°; C5-C7-C9-C10 105°; hydrogen bond O6-H···O8 2.20 Å | 0.69 |
| 3 | C3-C4-C5-O6 -173°; C4-C5-O6-H20 -76°; C4-C5-C7-O8 68°; C5-C7-O8-H22 161°; C5-C7-C9-C10 135°; hydrogen bond O6-H···O8 2.17 Å | 0.97 |
| 4 | C3-C4-C5-O6 -174°; C4-C5-O6-H20 173°; C4-C5-C7-O8 62°; C5-C7-O8-H22 43°; C5-C7-C9-C10 -125°; hydrogen bond O8-H···O6 2.25 Å | 1.01 |
| 5 | C3-C4-C5-O6 69°; C4-C5-O6-H20 -170°; C4-C5-C7-O8 177°; C5-C7-O8-H22 -178°; C5-C7-C9-C10 -77°; hydrogen bond O6-H···O8 2.18 Å | 1.38 |